## Effects of one substituent (computed, gas phase, 298.15 K, ±0.02 eV)

### Bond dissociation enthalpy

substituent,molecule,product,bond dissociation enthalpy (eV)
dimethylamino,CN(C)c1ccc(C(F)(F)F)nn1,CN(C)c1[c]cc(C(F)(F)F)nn1 + [H],4.759
tert-butyl,CC(C)(C)c1ccc(C(F)(F)F)nn1,CC(C)(C)c1[c]cc(C(F)(F)F)nn1 + [H],4.783
phenyl,FC(F)(F)c1ccc(-c2ccccc2)nn1,FC(F)(F)c1c[c]c(-c2ccccc2)nn1 + [H],4.804
vinyl,C=Cc1ccc(C(F)(F)F)nn1,C=Cc1[c]cc(C(F)(F)F)nn1 + [H],4.819
ethyl,CCc1ccc(C(F)(F)F)nn1,CCc1[c]cc(C(F)(F)F)nn1 + [H],4.841
methylthio,CSc1ccc(C(F)(F)F)nn1,CSc1[c]cc(C(F)(F)F)nn1 + [H],4.864
H,FC(F)(F)c1cccnn1,FC(F)(F)c1c[c]cnn1 + [H],4.869
mercapto,FC(F)(F)c1ccc(S)nn1,FC(F)(F)c1c[c]c(S)nn1 + [H],4.872
aminomethyl,NCc1ccc(C(F)(F)F)nn1,NCc1[c]cc(C(F)(F)F)nn1 + [H],4.873
ethynyl,C#Cc1ccc(C(F)(F)F)nn1,C#Cc1[c]cc(C(F)(F)F)nn1 + [H],4.899
acetamido,CC(=O)Nc1ccc(C(F)(F)F)nn1,CC(=O)Nc1[c]cc(C(F)(F)F)nn1 + [H],4.918
chloro,FC(F)(F)c1ccc(Cl)nn1,FC(F)(F)c1c[c]c(Cl)nn1 + [H],4.927
methoxy,COc1ccc(C(F)(F)F)nn1,COc1[c]cc(C(F)(F)F)nn1 + [H],4.930
cyano,N#Cc1ccc(C(F)(F)F)nn1,N#Cc1[c]cc(C(F)(F)F)nn1 + [H],4.931
hydroxy,Oc1ccc(C(F)(F)F)nn1,Oc1[c]cc(C(F)(F)F)nn1 + [H],4.940
methoxycarbonyl,COC(=O)c1ccc(C(F)(F)F)nn1,COC(=O)c1[c]cc(C(F)(F)F)nn1 + [H],4.960
formyl,O=Cc1ccc(C(F)(F)F)nn1,O=Cc1[c]cc(C(F)(F)F)nn1 + [H],4.966
acetyl,CC(=O)c1ccc(C(F)(F)F)nn1,CC(=O)c1[c]cc(C(F)(F)F)nn1 + [H],4.968
methylsulfonyl,CS(=O)(=O)c1ccc(C(F)(F)F)nn1,CS(=O)(=O)c1[c]cc(C(F)(F)F)nn1 + [H],4.987
carboxy,O=C(O)c1ccc(C(F)(F)F)nn1,O=C(O)c1[c]cc(C(F)(F)F)nn1 + [H],5.008

substituent,molecule,product,bond dissociation enthalpy (eV)
fluoro,NC(=O)COCF,[CH2]C(N)=O + [O]CF,3.493
hydroxy,NC(=O)COCO,[CH2]C(N)=O + [O]CO,3.541
acetyl,CC(=O)COCC(N)=O,CC(=O)C[O] + [CH2]C(N)=O,3.556
chloro,NC(=O)COCCl,[CH2]C(N)=O + [O]CCl,3.568
dimethylamino,CN(C)COCC(N)=O,CN(C)C[O] + [CH2]C(N)=O,3.581
tert-butyl,CC(C)(C)COCC(N)=O,CC(C)(C)C[O] + [CH2]C(N)=O,3.583
formyl,NC(=O)COCC=O,[CH2]C(N)=O + [O]CC=O,3.585
mercapto,NC(=O)COCS,[CH2]C(N)=O + [O]CS,3.585
cyclobutyl,NC(=O)COCC1CCC1,[CH2]C(N)=O + [O]CC1CCC1,3.589
cyclopropyl,NC(=O)COCC1CC1,[CH2]C(N)=O + [O]CC1CC1,3.592
H,COCC(N)=O,C[O] + [CH2]C(N)=O,3.601
isopropyl,CC(C)COCC(N)=O,CC(C)C[O] + [CH2]C(N)=O,3.603
hydroxymethyl,NC(=O)COCCO,[CH2]C(N)=O + [O]CCO,3.605
nitro,NC(=O)COC[N+](=O)[O-],[CH2]C(N)=O + [O]C[N+](=O)[O-],3.617
ethynyl,C#CCOCC(N)=O,C#CC[O] + [CH2]C(N)=O,3.641
carboxy,NC(=O)COCC(=O)O,[CH2]C(N)=O + [O]CC(=O)O,3.641
aminomethyl,NCCOCC(N)=O,NCC[O] + [CH2]C(N)=O,3.644
cyano,N#CCOCC(N)=O,N#CC[O] + [CH2]C(N)=O,3.652
methoxycarbonyl,COC(=O)COCC(N)=O,COC(=O)C[O] + [CH2]C(N)=O,3.683
methylsulfonyl,CS(=O)(=O)COCC(N)=O,CS(=O)(=O)C[O] + [CH2]C(N)=O,3.701

### Proton affinity

substituent,molecule,product,proton affinity (eV)
methylsulfonyl,CC(=O)Oc1nc2ccc(S(C)(=O)=O)cc2[nH]1,CC(=O)Oc1[nH]c2cc(S(C)(=O)=O)ccc2[nH+]1,9.626
trifluoromethyl,CC(=O)Oc1nc2ccc(C(F)(F)F)cc2[nH]1,CC(=O)Oc1[nH]c2cc(C(F)(F)F)ccc2[nH+]1,9.656
bromo,CC(=O)Oc1nc2ccc(Br)cc2[nH]1,CC(=O)Oc1[nH]c2cc(Br)ccc2[nH+]1,9.784
acetyl,CC(=O)Oc1nc2ccc(C(C)=O)cc2[nH]1,CC(=O)Oc1[nH]c2cc(C(C)=O)ccc2[nH+]1,9.799
carbamoyl,CC(=O)Oc1nc2ccc(C(N)=O)cc2[nH]1,CC(=O)Oc1[nH]c2cc(C(N)=O)ccc2[nH+]1,9.816
methoxycarbonyl,COC(=O)c1ccc2nc(OC(C)=O)[nH]c2c1,COC(=O)c1ccc2[nH+]c(OC(C)=O)[nH]c2c1,9.835
ethynyl,C#Cc1ccc2nc(OC(C)=O)[nH]c2c1,C#Cc1ccc2[nH+]c(OC(C)=O)[nH]c2c1,9.851
mercapto,CC(=O)Oc1nc2ccc(S)cc2[nH]1,CC(=O)Oc1[nH]c2cc(S)ccc2[nH+]1,9.893
H,CC(=O)Oc1nc2ccccc2[nH]1,CC(=O)Oc1[nH]c2ccccc2[nH+]1,9.938
acetoxy,CC(=O)Oc1ccc2nc(OC(C)=O)[nH]c2c1,CC(=O)Oc1ccc2[nH+]c(OC(C)=O)[nH]c2c1,9.950
hydroxy,CC(=O)Oc1nc2ccc(O)cc2[nH]1,CC(=O)Oc1[nH]c2cc(O)ccc2[nH+]1,9.968
methylthio,CSc1ccc2nc(OC(C)=O)[nH]c2c1,CSc1ccc2[nH+]c(OC(C)=O)[nH]c2c1,9.984
methyl,CC(=O)Oc1nc2ccc(C)cc2[nH]1,CC(=O)Oc1[nH]c2cc(C)ccc2[nH+]1,10.018
ethyl,CCc1ccc2nc(OC(C)=O)[nH]c2c1,CCc1ccc2[nH+]c(OC(C)=O)[nH]c2c1,10.028
hydroxymethyl,CC(=O)Oc1nc2ccc(CO)cc2[nH]1,CC(=O)Oc1[nH]c2cc(CO)ccc2[nH+]1,10.034
methoxy,COc1ccc2nc(OC(C)=O)[nH]c2c1,COc1ccc2[nH+]c(OC(C)=O)[nH]c2c1,10.038
isopropyl,CC(=O)Oc1nc2ccc(C(C)C)cc2[nH]1,CC(=O)Oc1[nH]c2cc(C(C)C)ccc2[nH+]1,10.040
acetamido,CC(=O)Nc1ccc2nc(OC(C)=O)[nH]c2c1,CC(=O)Nc1ccc2[nH+]c(OC(C)=O)[nH]c2c1,10.046
amino,CC(=O)Oc1nc2ccc(N)cc2[nH]1,CC(=O)Oc1[nH]c2cc(N)ccc2[nH+]1,10.117
dimethylamino,CC(=O)Oc1nc2ccc(N(C)C)cc2[nH]1,CC(=O)Oc1[nH]c2cc(N(C)C)ccc2[nH+]1,10.215